Calculated reaction enthalpies from bond strengths (isolated molecules, 298.15 K, bond dissociation enthalpies in kJ/mol, machine-learned potential, ±2 kJ/mol)

O=Cc1coc(Cl)n1 + CCl (chloromethane) → Cc1coc(Cl)n1 + O=CCl; broken C-C in O=Cc1coc(Cl)n1 436.0, C-Cl in CCl (chloromethane) 349.7; formed C-C in Cc1coc(Cl)n1 470.4, C-Cl in O=CCl 347.1; ΔH 785.7 - 817.5 = -31.8 kJ/mol

O=Cc1coc(O)n1 + Br (hydrogen bromide) → Oc1nc(Br)co1 + C=O (formaldehyde); broken C-C in O=Cc1coc(O)n1 437.3, Br-H in Br (hydrogen bromide) 364.7; formed C-Br in Oc1nc(Br)co1 357.5, C-H in C=O (formaldehyde) 368.5; ΔH 802.0 - 726.0 = 76.0 kJ/mol

O=Cc1cocn1 + CCl (chloromethane) → C (methane) + O=Cc1ncoc1Cl; broken H-C in O=Cc1cocn1 512.5, C-Cl in CCl (chloromethane) 349.7; formed H-C in C (methane) 438.0, C-Cl in O=Cc1ncoc1Cl 425.4; ΔH 862.2 - 863.4 = -1.2 kJ/mol

O=Cc1nc(Br)co1 + ClCl (chlorine) → Cl (hydrogen chloride) + O=Cc1nc(Br)c(Cl)o1; broken H-C in O=Cc1nc(Br)co1 514.8, Cl-Cl in ClCl (chlorine) 242.0; formed H-Cl in Cl (hydrogen chloride) 431.1, C-Cl in O=Cc1nc(Br)c(Cl)o1 429.2; ΔH 756.8 - 860.3 = -103.5 kJ/mol

O=Cc1nc(Cl)co1 + N (ammonia) → NCl + O=Cc1ncco1; broken Cl-C in O=Cc1nc(Cl)co1 417.7, N-H in N (ammonia) 448.6; formed Cl-N in NCl 256.4, C-H in O=Cc1ncco1 499.6; ΔH 866.3 - 756.0 = 110.3 kJ/mol

O=Cc1ncco1 + Br (hydrogen bromide) → Brc1ncco1 + C=O (formaldehyde); broken C-C in O=Cc1ncco1 429.4, Br-H in Br (hydrogen bromide) 364.7; formed C-Br in Brc1ncco1 352.0, C-H in C=O (formaldehyde) 368.5; ΔH 794.1 - 720.5 = 73.6 kJ/mol